**Calculated bond strengths of CC12CCCC1OCN2 (gas phase, 298.15 K, from a machine-learned potential, ±0.5 kcal/mol)**

{"bond": "C-C", "radicals_formed": "methyl radical ([CH3]) + C1C[C]2NCOC2C1", "bond_dissociation_enthalpy_kcal_per_mol": 89.3}
{"bond": "N-H", "radicals_formed": "CC12CCCC1OC[N]2 + hydrogen atom ([H])", "bond_dissociation_enthalpy_kcal_per_mol": 94.3}
{"bond": "C-H", "radicals_formed": "CC12CCCC1O[CH]N2 + hydrogen atom ([H])", "bond_dissociation_enthalpy_kcal_per_mol": 94.9}
{"bond": "C-H", "radicals_formed": "CC12CCC[C]1OCN2 + hydrogen atom ([H])", "bond_dissociation_enthalpy_kcal_per_mol": 97.5}
{"bond": "C-H", "radicals_formed": "CC12[CH]CCC1OCN2 + hydrogen atom ([H])", "bond_dissociation_enthalpy_kcal_per_mol": 98.8}
{"bond": "C-H", "radicals_formed": "CC12C[CH]CC1OCN2 + hydrogen atom ([H])", "bond_dissociation_enthalpy_kcal_per_mol": 99.5}
{"bond": "C-H", "radicals_formed": "CC12CC[CH]C1OCN2 + hydrogen atom ([H])", "bond_dissociation_enthalpy_kcal_per_mol": 99.7}
{"bond": "C-H", "radicals_formed": "[CH2]C12CCCC1OCN2 + hydrogen atom ([H])", "bond_dissociation_enthalpy_kcal_per_mol": 102.1}